# Computed length of the C=O bond by substituent (gas phase)

substituent: molecule; length of the C=O bond (Å)
methylperoxy: COOCC(=O)OCC(C)C; 1.201
methoxy: COCC(=O)OCC(C)C; 1.202
cyano: CC(C)COC(=O)CC#N; 1.202
nitrooxy: CC(C)COC(=O)CO[N+](=O)[O-]; 1.202
ethynyl: C#CCC(=O)OCC(C)C; 1.203
acetoxy: CC(=O)OCC(=O)OCC(C)C; 1.204
vinyl: C=CCC(=O)OCC(C)C; 1.204
2-thienyl: CC(C)COC(=O)Cc1cccs1; 1.204
methyl: CCC(=O)OCC(C)C; 1.205
methylsulfonyl: CC(C)COC(=O)CS(C)(=O)=O; 1.206
dimethylphosphino: CC(C)COC(=O)CP(C)C; 1.208
carboxy: CC(C)COC(=O)CC(=O)O; 1.214

trifluoromethyl: O=C(OCC(F)(F)F)c1cccc(Br)c1; 1.204
formyl: O=CCOC(=O)c1cccc(Br)c1; 1.204
carboxy: O=C(O)COC(=O)c1cccc(Br)c1; 1.204
ethynyl: C#CCOC(=O)c1cccc(Br)c1; 1.205
methoxy: COCOC(=O)c1cccc(Br)c1; 1.205
H: COC(=O)c1cccc(Br)c1; 1.206
ethyl: CCCOC(=O)c1cccc(Br)c1; 1.206
methyl: CCOC(=O)c1cccc(Br)c1; 1.206
mercapto: O=C(OCS)c1cccc(Br)c1; 1.207
vinyl: C=CCOC(=O)c1cccc(Br)c1; 1.207
cyclopropyl: O=C(OCC1CC1)c1cccc(Br)c1; 1.207
benzyl: O=C(OCCc1ccccc1)c1cccc(Br)c1; 1.207

nitro: O=C(C[N+](=O)[O-])NCc1ccccc1; 1.218
H: CC(=O)NCc1ccccc1; 1.219
dimethoxyphosphoryl: COP(=O)(CC(=O)NCc1ccccc1)OC; 1.219
methoxycarbonyl: COC(=O)CC(=O)NCc1ccccc1; 1.220
azido: [N-]=[N+]=NCC(=O)NCc1ccccc1; 1.220
methylthio: CSCC(=O)NCc1ccccc1; 1.220
methyl: CCC(=O)NCc1ccccc1; 1.220
mercapto: O=C(CS)NCc1ccccc1; 1.221
bromo: O=C(CBr)NCc1ccccc1; 1.221
methoxy: COCC(=O)NCc1ccccc1; 1.221
benzyl: O=C(CCc1ccccc1)NCc1ccccc1; 1.221
hydroxy: O=C(CO)NCc1ccccc1; 1.222